Calculated bond lengths and angles (gas phase, atoms numbered as in the SMILES, hydrogens last):

**CC(=O)Nc1ccc(C(=O)O)nc1**

bond,length (Å)
C1-C2,1.508
C2=O3,1.212
C2-N4,1.377
N4-C5,1.397
C5:C6,1.396
C6:C7,1.387
C7:C8,1.386
C8-C9,1.499
C9=O10,1.201
C9-O11,1.337
C8:N12,1.337
N12:C13,1.325
C13:C5,1.400

angle,value (degrees)
C1-C2-O3,122.9
C1-C2-N4,113.9
O3-C2-N4,123.3
C2-N4-C5,128.0
N4-C5-C6,124.6
N4-C5-C13,117.0
C6-C5-C13,118.4
C5-C6-C7,118.0
C6-C7-C8,119.3
C7-C8-C9,121.0
C7-C8-N12,123.0
C9-C8-N12,116.0
C8-C9-O10,123.2
C8-C9-O11,113.9

**COCC(=O)OCOC(C)=O**

bond,length (Å)
C1-O2,1.416
O2-C3,1.390
C3-C4,1.516
C4=O5,1.197
C4-O6,1.358
O6-C7,1.413
C7-O8,1.409
O8-C9,1.363
C9-C10,1.496
C9=O11,1.199

angle,value (degrees)
C1-O2-C3,112.7
O2-C3-C4,113.5
C3-C4-O5,126.5
C3-C4-O6,108.9
O5-C4-O6,124.6
C4-O6-C7,115.7
O6-C7-O8,110.4
C7-O8-C9,115.5
O8-C9-C10,110.3
O8-C9-O11,123.4
C10-C9-O11,126.3

**CC[C@H]1CC[C@H](OC(C)=O)[C@@H](C(C)C)C1**

bond,length (Å)
C1-C2,1.523
C2-C3,1.526
C3-C4,1.525
C4-C5,1.523
C5-C6,1.517
C6-O7,1.445
O7-C8,1.344
C8-C9,1.501
C8=O10,1.205
C6-C11,1.521
C11-C12,1.539
C12-C13,1.525
C12-C14,1.526
C11-C15,1.531
C15-C3,1.528

angle,value (degrees)
C1-C2-C3,114.3
C2-C3-C4,110.7
C2-C3-C15,112.3
C4-C3-C15,109.6
C3-C4-C5,111.7
C4-C5-C6,110.4
C5-C6-O7,109.4
C5-C6-C11,112.0
O7-C6-C11,107.5
C6-O7-C8,116.5
O7-C8-C9,110.8
O7-C8-O10,124.1
C9-C8-O10,125.1
C6-C11-C12,112.7

**CC(C)[C@H]1[C@H](C)[C@]2(CCc3ccccc3)CC[C@H](C)N[C@H]12**

bond,length (Å)
C1-C2,1.524
C2-C3,1.524
C2-C4,1.518
C4-C5,1.549
C5-C6,1.516
C5-C7,1.565
C7-C8,1.527
C8-C9,1.531
C9-C10,1.506
C10:C11,1.394
C11:C12,1.392
C12:C13,1.389
C13:C14,1.392
C14:C15,1.389
C7-C16,1.521
C16-C17,1.533
C17-C18,1.550
C18-C19,1.516
C18-N20,1.463
N20-C21,1.453
C21-C4,1.537
C21-C7,1.562
C15:C10,1.396

angle,value (degrees)
C1-C2-C3,111.1
C1-C2-C4,111.4
C3-C2-C4,110.3
C2-C4-C5,119.3
C2-C4-C21,117.7
C5-C4-C21,89.3
C4-C5-C6,117.8
C4-C5-C7,89.5
C6-C5-C7,120.6
C5-C7-C8,117.4
C5-C7-C16,114.9
C5-C7-C21,87.9
C8-C7-C16,113.1
C8-C7-C21,113.5